**Calculated reaction energies (gas phase, 298.15 K, from a machine-learned potential, ±0.6 kcal/mol)**

{"reaction": "CP(C)CN=C=N + ClCl → CP(CCl)CN=C=N + Cl", "heat_of_reaction_kcal_per_mol": -26.4, "delta_g_kcal_per_mol": -25.6, "log10_k": 18.8}
{"reaction": "CP(C)CN=C=N + ClCl → CP(C)C(Cl)N=C=N + Cl", "heat_of_reaction_kcal_per_mol": -27.6, "delta_g_kcal_per_mol": -27.0, "log10_k": 19.8}